Relaxed molecules: calculated positions (Å); atoms in the order of the SMILES, hydrogens last

# O[C@@H](/C=C/OC(F)(F)F)C1CCC1

atom  x (Å)   y (Å)   z (Å)
O1    -1.804  -0.033  -1.769
C2    -0.750  -0.142  -0.819
C3    0.033   1.129   -0.737
C4    1.334   1.170   -0.986
O5    2.020   2.372   -0.892
C6    3.352   2.297   -1.065
F7    3.849   3.509   -0.937
F8    3.934   1.498   -0.167
F9    3.679   1.825   -2.271
C10   -1.393  -0.483  0.503
C11   -0.474  -0.893  1.673
C12   -1.531  -1.946  2.071
C13   -2.106  -1.845  0.640
H14   -1.423  0.233   -2.609
H15   -0.077  -0.963  -1.097
H16   -0.496  2.033   -0.460
H17   1.926   0.312   -1.272
H18   -2.061  0.331   0.795
H19   0.435   -1.366  1.299
H20   -0.200  -0.130  2.399
H21   -2.228  -1.545  2.805
H22   -1.177  -2.915  2.411
H23   -1.655  -2.582  -0.024
H24   -3.185  -1.867  0.512

Bonds of each atom but hydrogen, with their lengths:
O1: C2 1.423, H14 0.960
C2: O1 1.423, C3 1.495, C10 1.509, H15 1.097
C3: C2 1.495, C4 1.325, H16 1.083
C4: C3 1.325, O5 1.387, H17 1.081
O5: C4 1.387, C6 1.345
C6: O5 1.345, F7 1.316, F8 1.335, F9 1.336
F7: C6 1.316
F8: C6 1.335
F9: C6 1.336
C10: C2 1.509, C11 1.543, C13 1.543, H18 1.093
C11: C10 1.543, C12 1.544, H19 1.091, H20 1.088
C12: C11 1.544, C13 1.546, H21 1.089, H22 1.086
C13: C10 1.543, C12 1.546, H23 1.090, H24 1.087

Angles: O1–C2–C3 111°, O1–C2–C10 107°, C3–C2–C10 112°, C2–C3–C4 122°, C3–C4–O5 120°, C4–O5–C6 116°, O5–C6–F7 108°, O5–C6–F8 112°, O5–C6–F9 112°, F7–C6–F8 109°, F7–C6–F9 109°, F8–C6–F9 107°, C2–C10–C11 118°, C2–C10–C13 118°, C11–C10–C13 88°, C10–C11–C12 88°, C11–C12–C13 88°, C10–C13–C12 88°

C2 [C@@H]: H15, C3, C10 clockwise seen from O1
C3=C4 E: C2 and O5 on opposite sides

# N[C@@H]1N[C@H]1c1cccs1

atom  x (Å)   y (Å)   z (Å)
N1    0.390   -3.034  0.445
C2    0.544   -1.616  0.582
N3    -0.256  -0.966  1.616
C4    -0.614  -0.774  0.199
C5    -0.432  0.593   -0.326
C6    0.064   1.687   0.326
C7    0.138   2.836   -0.510
C8    -0.303  2.592   -1.777
S9    -0.809  0.966   -1.963
H10   0.562   -3.321  -0.510
H11   1.055   -3.522  1.031
H12   1.531   -1.179  0.473
H13   -0.878  -1.667  2.005
H14   -1.471  -1.325  -0.167
H15   0.349   1.652   1.365
H16   0.496   3.801   -0.183
H17   -0.368  3.276   -2.606

Bonds of each atom but hydrogen, with their lengths:
N1: C2 1.433, H10 1.012, H11 1.012
C2: N1 1.433, N3 1.460, C4 1.482, H12 1.085
N3: C2 1.460, C4 1.474, H13 1.015
C4: C2 1.482, N3 1.474, C5 1.476, H14 1.083
C5: C4 1.476, C6 1.367, S9 1.721
C6: C5 1.367, C7 1.423, H15 1.078
C7: C6 1.423, C8 1.364, H16 1.080
C8: C7 1.364, S9 1.713, H17 1.077
S9: C5 1.721, C8 1.713

Angles: N1–C2–N3 117°, N1–C2–C4 117°, N3–C2–C4 60°, C2–N3–C4 61°, C2–C4–N3 59°, C2–C4–C5 121°, N3–C4–C5 116°, C4–C5–C6 128°, C4–C5–S9 121°, C6–C5–S9 111°, C5–C6–C7 113°, C6–C7–C8 113°, C7–C8–S9 111°, C5–S9–C8 92°